Reaction energies, computed (isolated molecules, 298.15 K, ±1.1 kcal/mol)

reaction	type	reaction enthalpy (kcal/mol)	ΔG (kcal/mol)
O=C(O)C(CC(F)(F)F)Oc1cc(NC(=O)C2(F)CCCN2)[nH]n1 + methane, C -> acetic acid, CC(=O)O + O=C(Nc1cc(OCCC(F)(F)F)n[nH]1)C1(F)CCCN1	exchange of groups with methane	1.9	-1.6
O=C(O)C(CC(F)(F)F)Oc1cc(NC(=O)C2(F)CCCN2)[nH]n1 -> O=C(Nc1cc(OCCC(F)(F)F)n[nH]1)C1(F)CCCN1 + carbon dioxide, O=C=O	loss of carbon dioxide	-7.2	-18.7
O=C(O)C(CC(F)(F)F)Oc1cc(NC(=O)C2(F)CCCN2)[nH]n1 + chlorine, ClCl -> O=C(Nc1cc(OC(Cl)(CC(F)(F)F)C(=O)O)n[nH]1)C1(F)CCCN1 + hydrogen chloride, Cl	chlorination of a saturated carbon	-20.5	-19.6
O=C(O)C(CC(F)(F)F)Oc1cc(NC(=O)C2(F)CCCN2)[nH]n1 + methanol, CO -> COC(=O)C(CC(F)(F)F)Oc1cc(NC(=O)C2(F)CCCN2)[nH]n1 + water, O	esterification with methanol	-2.4	-1.1
O=C(O)C(CC(F)(F)F)Oc1cc(NC(=O)C2(F)CCCN2)[nH]n1 + water, O -> Nc1cc(OC(CC(F)(F)F)C(=O)O)n[nH]1 + O=C(O)C1(F)CCCN1	hydrolysis of the C(=O)-N bond	9.9	6.3
O=C(O)C(CC(F)(F)F)Oc1cc(NC(=O)C2(F)CCCN2)[nH]n1 + methylamine, CN -> CNC(=O)C(CC(F)(F)F)Oc1cc(NC(=O)C2(F)CCCN2)[nH]n1 + water, O	condensation of the acid with methylamine	-9.3	-8.9
O=C(O)C(CC(F)(F)F)Oc1cc(NC(=O)C2(F)CCCN2)[nH]n1 + methane, C -> CCC(F)(F)F + O=C(O)COc1cc(NC(=O)C2(F)CCCN2)[nH]n1	exchange of groups with methane	5.6	1.6
O=C(O)C(CC(F)(F)F)Oc1cc(NC(=O)C2(F)CCCN2)[nH]n1 + nitric acid, O[N+](=O)[O-] -> O=C(O)C(CC(F)(F)F)Oc1n[nH]c(NC(=O)C2(F)CCCN2)c1[N+](=O)[O-] + water, O	nitration of the aromatic ring with nitric acid	-25.6	-24.0
O=C(O)C(CS(=O)(=O)c1cnn(C(=O)O)c1C(F)S)c1nnsn1 + methanol, CO -> COC(=O)C(CS(=O)(=O)c1cnn(C(=O)O)c1C(F)S)c1nnsn1 + water, O	esterification with methanol	-4.1	-2.7
O=C(O)C(CS(=O)(=O)c1cnn(C(=O)O)c1C(F)S)c1nnsn1 + nitric acid, O[N+](=O)[O-] -> O=C(O)C(CS(=O)(=O)c1c([N+](=O)[O-])nn(C(=O)O)c1C(F)S)c1nnsn1 + water, O	nitration of the aromatic ring with nitric acid	-13.3	-12.4
O=C(O)C(CS(=O)(=O)c1cnn(C(=O)O)c1C(F)S)c1nnsn1 + methylamine, CN -> CNC(=O)C(CS(=O)(=O)c1cnn(C(=O)O)c1C(F)S)c1nnsn1 + water, O	condensation of the acid with methylamine	-5.8	-5.3
O=C(O)C(CS(=O)(=O)c1cnn(C(=O)O)c1C(F)S)c1nnsn1 -> O=C(O)n1ncc(S(=O)(=O)CCc2nnsn2)c1C(F)S + carbon dioxide, O=C=O	loss of carbon dioxide	-10.5	-22.3
O=C(O)C(CS(=O)(=O)c1cnn(C(=O)O)c1C(F)S)c1nnsn1 + methanol, CO -> COC(=O)n1ncc(S(=O)(=O)CC(C(=O)O)c2nnsn2)c1C(F)S + water, O	esterification with methanol	2.2	3.8
O=C(O)C(CS(=O)(=O)c1cnn(C(=O)O)c1C(F)S)c1nnsn1 + methylamine, CN -> CNC(=O)n1ncc(S(=O)(=O)CC(C(=O)O)c2nnsn2)c1C(F)S + water, O	condensation of the acid with methylamine	-11.0	-10.5
O=C(O)C(CS(=O)(=O)c1cnn(C(=O)O)c1C(F)S)c1nnsn1 + chlorine, ClCl -> O=C(O)C(CS(=O)(=O)c1c(Cl)nn(C(=O)O)c1C(F)S)c1nnsn1 + hydrogen chloride, Cl	chlorination of the aromatic ring	-21.3	-20.9
O=C(O)C(Nc1ccccc1Cl)c1cncc2ccccc12 + methane, C -> acetic acid, CC(=O)O + Clc1ccccc1NCc1cncc2ccccc12	exchange of groups with methane	1.8	-1.4
O=C(O)C(Nc1ccccc1Cl)c1cncc2ccccc12 + nitric acid, O[N+](=O)[O-] -> O=C(O)C(Nc1ccccc1Cl)c1cncc2cccc([N+](=O)[O-])c12 + water, O	nitration of the aromatic ring with nitric acid	-21.6	-18.9
O=C(O)C(Nc1ccccc1Cl)c1cncc2ccccc12 + methylamine, CN -> CNC(=O)C(Nc1ccccc1Cl)c1cncc2ccccc12 + water, O	condensation of the acid with methylamine	-9.5	-8.8
O=C(O)C(Nc1ccccc1Cl)c1cncc2ccccc12 + methane, C -> Cc1cncc2ccccc12 + O=C(O)CNc1ccccc1Cl	exchange of groups with methane	2.8	-0.9
O=C(O)C(Nc1ccccc1Cl)c1cncc2ccccc12 -> Clc1ccccc1NCc1cncc2ccccc12 + carbon dioxide, O=C=O	loss of carbon dioxide	-7.3	-18.5
O=C(O)C(Nc1ccccc1Cl)c1cncc2ccccc12 + chlorine, ClCl -> O=C(O)C(Cl)(Nc1ccccc1Cl)c1cncc2ccccc12 + hydrogen chloride, Cl	chlorination of a saturated carbon	-26.7	-25.6
O=C(O)C(Nc1ccccc1Cl)c1cncc2ccccc12 + nitric acid, O[N+](=O)[O-] -> O=C(O)C(Nc1cccc([N+](=O)[O-])c1Cl)c1cncc2ccccc12 + water, O	nitration of the aromatic ring with nitric acid	-23.5	-22.0
O=C(O)C(Nc1ccccc1Cl)c1cncc2ccccc12 + chlorine, ClCl -> O=C(O)C(Nc1ccccc1Cl)c1c(Cl)ncc2ccccc12 + hydrogen chloride, Cl	chlorination of the aromatic ring	-27.6	-26.9
O=C(O)C1(B(O)O)CCCC1C(F)F + methane, C -> CC1(B(O)O)CCCC1C(F)F + formic acid, O=CO	exchange of groups with methane	12.2	9.3
O=C(O)C1(B(O)O)CCCC1C(F)F + chlorine, ClCl -> O=C(O)C1(B(O)O)CCC(Cl)C1C(F)F + hydrogen chloride, Cl	chlorination of a saturated carbon	-27.1	-26.6
O=C(O)C1(B(O)O)CCCC1C(F)F + chlorine, ClCl -> O=C(O)C1(B(O)O)CCCC1C(F)(F)Cl + hydrogen chloride, Cl	chlorination of a saturated carbon	-32.0	-30.9
O=C(O)C1(B(O)O)CCCC1C(F)F + methanol, CO -> COC(=O)C1(B(O)O)CCCC1C(F)F + water, O	esterification with methanol	-3.8	-2.5
O=C(O)C1(B(O)O)CCCC1C(F)F -> OB(O)C1CCCC1C(F)F + carbon dioxide, O=C=O	loss of carbon dioxide	-6.6	-18.5
O=C(O)C1(B(O)O)CCCC1C(F)F + methane, C -> CC1CCCC1(B(O)O)C(=O)O + FCF	exchange of groups with methane	6.1	4.1
O=C(O)C1(B(O)O)CCCC1C(F)F + methylamine, CN -> CNC(=O)C1(B(O)O)CCCC1C(F)F + water, O	condensation of the acid with methylamine	-6.6	-6.6
O=C(O)C1(C(=O)Cc2nncs2)COc2ncnnc21 + chlorine, ClCl -> O=C(O)C1(C(=O)C(Cl)c2nncs2)COc2ncnnc21 + hydrogen chloride, Cl	chlorination of a saturated carbon	-23.5	-22.8
O=C(O)C1(C(=O)Cc2nncs2)COc2ncnnc21 + methane, C -> CC1(C(=O)Cc2nncs2)COc2ncnnc21 + formic acid, O=CO	exchange of groups with methane	3.5	1.5
O=C(O)C1(C(=O)Cc2nncs2)COc2ncnnc21 + methanol, CO -> COC(O)(Cc1nncs1)C1(C(=O)O)COc2ncnnc21	addition of methanol to the carbonyl group	-12.2	2.0
O=C(O)C1(C(=O)Cc2nncs2)COc2ncnnc21 + methane, C -> CC(=O)C1(C(=O)O)COc2ncnnc21 + Cc1nncs1	exchange of groups with methane	1.8	-2.1
O=C(O)C1(C(=O)Cc2nncs2)COc2ncnnc21 + methylamine, CN -> CN=C(Cc1nncs1)C1(C(=O)O)COc2ncnnc21 + water, O	imine formation with methylamine	-3.4	-1.6
O=C(O)C1(C(=O)Cc2nncs2)COc2ncnnc21 + hydrogen cyanide, C#N -> N#CC(O)(Cc1nncs1)C1(C(=O)O)COc2ncnnc21	addition of hydrogen cyanide to the carbonyl group	-13.6	-1.8
O=C(O)C1(C(=O)Cc2nncs2)COc2ncnnc21 + methylamine, CN -> CNC(=O)C1(C(=O)Cc2nncs2)COc2ncnnc21 + water, O	condensation of the acid with methylamine	-10.2	-9.4
O=C(O)C1(C(=O)Cc2nncs2)COc2ncnnc21 -> O=C(Cc1nncs1)C1COc2ncnnc21 + carbon dioxide, O=C=O	loss of carbon dioxide	-9.8	-20.9
O=C(O)C1(C(F)CO)CCCC1 -> O=CC(F)C1(C(=O)O)CCCC1 + hydrogen, [H][H]	loss of hydrogen from the alcohol	21.0	12.1
O=C(O)C1(C(F)CO)CCCC1 + methane, C -> ethanol, CCO + O=C(O)C1(CF)CCCC1	exchange of groups with methane	6.4	4.0
O=C(O)C1(C(F)CO)CCCC1 + methylamine, CN -> CNC(=O)C1(C(F)CO)CCCC1 + water, O	condensation of the acid with methylamine	-8.2	-7.7
O=C(O)C1(C(F)CO)CCCC1 -> C=C(F)C1(C(=O)O)CCCC1 + water, O	loss of water	9.2	-2.3
O=C(O)C1(C(F)CO)CCCC1 + chlorine, ClCl -> O=C(O)C1(C(F)C(O)Cl)CCCC1 + hydrogen chloride, Cl	chlorination of a saturated carbon	-29.7	-28.4
O=C(O)C1(C(F)CO)CCCC1 -> OCC(F)C1CCCC1 + carbon dioxide, O=C=O	loss of carbon dioxide	-6.4	-18.1
O=C(O)C1(C(F)CO)CCCC1 + methanol, CO -> COC(=O)C1(C(F)CO)CCCC1 + water, O	esterification with methanol	-4.2	-2.3
O=C(O)C1(C(F)CO)CCCC1 + chlorine, ClCl -> O=C(O)C1(C(F)CO)CCCC1Cl + hydrogen chloride, Cl	chlorination of a saturated carbon	-28.8	-28.1
O=C(O)C1(CCCN2CCCCC2C(F)F)CCCN1 + chlorine, ClCl -> O=C(O)C1(CCCN2CCCCC2C(F)F)CCC(Cl)N1 + hydrogen chloride, Cl	chlorination of a saturated carbon	-31.8	-31.6
O=C(O)C1(CCCN2CCCCC2C(F)F)CCCN1 + methylamine, CN -> CNC(=O)C1(CCCN2CCCCC2C(F)F)CCCN1 + water, O	condensation of the acid with methylamine	-6.9	-6.9
O=C(O)C1(CCCN2CCCCC2C(F)F)CCCN1 + methane, C -> CC1CCCCN1CCCC1(C(=O)O)CCCN1 + FCF	exchange of groups with methane	8.4	5.3
O=C(O)C1(CCCN2CCCCC2C(F)F)CCCN1 + methanol, CO -> COC(=O)C1(CCCN2CCCCC2C(F)F)CCCN1 + water, O	esterification with methanol	-1.6	-1.4
O=C(O)C1(CCCN2CCCCC2C(F)F)CCCN1 + chlorine, ClCl -> O=C(O)C1(CCC(Cl)N2CCCCC2C(F)F)CCCN1 + hydrogen chloride, Cl	chlorination of a saturated carbon	-33.6	-33.4
O=C(O)C1(CCCN2CCCCC2C(F)F)CCCN1 -> FC(F)C1CCCCN1CCCC1CCCN1 + carbon dioxide, O=C=O	loss of carbon dioxide	-1.8	-14.5
O=C(O)C1(CCCN2CCCCC2C(F)F)CCCN1 + methane, C -> CC1(C(=O)O)CCCN1 + CCCN1CCCCC1C(F)F	exchange of groups with methane	3.8	-0.7